# Calculated reaction enthalpies from bond strengths (gas phase, 298.15 K, bond dissociation enthalpies in kJ/mol, ±2 kJ/mol)

O=Cc1ccc2nc[nH]c2c1 + C → Cc1nc2ccc(C=O)cc2[nH]1 + [H][H]
Broken: C-H in O=Cc1ccc2nc[nH]c2c1 485.3, C-H in C 438.0
Formed: C-C in Cc1nc2ccc(C=O)cc2[nH]1 462.4, H-H in [H][H] 435.4
ΔH = 923.3 - 897.8 = 25.5 kJ/mol

O=Cc1nc2ccc(C(F)(F)F)cc2[nH]1 + OO → OC(F)(F)F + O=Cc1nc2ccc(O)cc2[nH]1
Broken: C-C in O=Cc1nc2ccc(C(F)(F)F)cc2[nH]1 462.9, O-O in OO 209.5
Formed: C-O in OC(F)(F)F 479.6, C-O in O=Cc1nc2ccc(O)cc2[nH]1 466.5
ΔH = 672.4 - 946.1 = -273.7 kJ/mol

O=Cc1nc2ccc(O)cc2[nH]1 + C → CC=O + Oc1ccc2nc[nH]c2c1
Broken: C-C in O=Cc1nc2ccc(O)cc2[nH]1 436.6, C-H in C 438.0
Formed: C-C in CC=O 353.0, C-H in Oc1ccc2nc[nH]c2c1 484.5
ΔH = 874.6 - 837.5 = 37.1 kJ/mol

O=Cc1nc2ccc(S)cc2[nH]1 + C → CSc1ccc2nc(C=O)[nH]c2c1 + [H][H]
Broken: S-H in O=Cc1nc2ccc(S)cc2[nH]1 332.6, C-H in C 438.0
Formed: S-C in CSc1ccc2nc(C=O)[nH]c2c1 275.7, H-H in [H][H] 435.4
ΔH = 770.6 - 711.1 = 59.5 kJ/mol